# Computed bond dissociation enthalpies of O=Cc1ccncc1C(=O)O (isolated molecules, 298.15 K, from a machine-learned potential, ±2 kJ/mol)

bond	radicals formed	bond dissociation enthalpy (kJ/mol)
C-H	O=Cc1[c]cncc1C(=O)O + hydrogen atom, [H]	484
O-H	[O]C(=O)c1cnccc1C=O + hydrogen atom, [H]	461
C-H	O=Cc1ccn[c]c1C(=O)O + hydrogen atom, [H]	453
C-O	O=[C]c1cnccc1C=O + hydroxyl radical, [OH]	453
C-H	O=Cc1c[c]ncc1C(=O)O + hydrogen atom, [H]	452
C-C	O=Cc1[c]cncc1 + O=[C]O	439
C-C	formyl radical, [CH]=O + O=C(O)c1[c]ccnc1	394
C-H	O=[C]c1ccncc1C(=O)O + hydrogen atom, [H]	360